**Proton affinities, computed (gas phase, 298.15 K, machine-learned potential, ±2 kJ/mol)**

**FC(F)C1CNCS1**

| ion formed | atom | proton affinity (kJ/mol) |
| --- | --- | --- |
| FC(F)C1C[NH2+]CS1 | N | 890.6 |
| FC(F)C1CNC[SH+]1 | S | 827.2 |

**FC(F)C1NCC1Br**

| ion formed | atom | proton affinity (kJ/mol) |
| --- | --- | --- |
| FC(F)C1[NH2+]CC1Br | N | 891.3 |

**FC(F)C1NCCC1COc1nnns1**

| ion formed | atom | proton affinity (kJ/mol) |
| --- | --- | --- |
| FC(F)C1[NH2+]CCC1COc1nnns1 | N | 907.7 |
| FC(F)C1NCCC1COc1n[nH+]ns1 | N | 861.5 |
| FC(F)C1NCCC1COc1nn[nH+]s1 | N | 841.9 |

**FC(F)C1NCCCN1**

| ion formed | atom | proton affinity (kJ/mol) |
| --- | --- | --- |
| FC(F)C1NCCC[NH2+]1 | N | 933.1 |